Electron affinities of radicals, computed (gas phase, 298.15 K, ±0.5 kcal/mol):

radical: anion; electron affinity (kcal/mol)
CC(=O)C1CO[C](C=O)C1: CC(=O)C1CO[C-](C=O)C1; 35.2
CC(=O)[C]1COC(C2CC2)C1: CC(=O)[C-]1COC(C2CC2)C1; 39.4
CC(=O)[C]1COC(C=O)C1: CC(=O)[C-]1COC(C=O)C1; 47.9
[CH2]C(=O)C1COC(C2CC2)C1: [CH2-]C(=O)C1COC(C2CC2)C1; 48.7
[CH2]C(=O)C1COC(C=O)C1: [CH2-]C(=O)C1COC(C=O)C1; 54.9